**Computed vibrations (gas phase, harmonic)**

**CC[C@@H]1CCC=C[C@@H]1C, C9H16**

Vibrational wavenumbers, cm⁻¹: 115, 122, 168, 210, 239, 248, 288, 314, 381, 453, 475, 491, 567, 705, 728, 757, 822, 865, 894, 932, 962, 992, 1003, 1008, 1032, 1058, 1077, 1118, 1124, 1151, 1158, 1198, 1235, 1270, 1289, 1316, 1336, 1353, 1373, 1375, 1389, 1407, 1411, 1418, 1431, 1482, 1490, 1500, 1504, 1510, 1512, 1517, 1702, 2988, 3014, 3020, 3026, 3030, 3035, 3038, 3060, 3063, 3075, 3107, 3109, 3115, 3118, 3141, 3166
Zero-point energy: 607.6 kJ/mol
Entropy at 298.15 K (vibrations below 60 cm^-1 counted as 60): 388.9 J/(mol K)
Rotational constants (GHz): 2.543, 1.249, 1.000

**CC[C@@H]1CCC=C[C@H]1C, C9H16**

Vibrational wavenumbers, cm⁻¹: 62, 72, 163, 211, 231, 244, 301, 311, 391, 427, 453, 481, 547, 692, 734, 768, 828, 858, 906, 930, 966, 990, 993, 1006, 1037, 1074, 1084, 1122, 1132, 1139, 1155, 1216, 1236, 1268, 1284, 1312, 1324, 1339, 1369, 1379, 1394, 1401, 1409, 1417, 1432, 1484, 1492, 1496, 1504, 1507, 1511, 1518, 1704, 2976, 2987, 3013, 3019, 3024, 3034, 3038, 3062, 3074, 3089, 3105, 3109, 3121, 3124, 3138, 3167
Zero-point energy: 606.4 kJ/mol
Entropy at 298.15 K (vibrations below 60 cm^-1 counted as 60): 400.1 J/(mol K)
Rotational constants (GHz): 2.206, 1.348, 0.902

**CC[C@@H]1CCC=C[C@@H]1C=O, C9H14O**

Vibrational wavenumbers, cm⁻¹: 66, 88, 114, 156, 209, 248, 259, 283, 358, 433, 444, 466, 492, 585, 700, 742, 782, 838, 890, 928, 941, 975, 997, 1005, 1015, 1042, 1079, 1092, 1111, 1151, 1155, 1192, 1231, 1265, 1279, 1299, 1317, 1336, 1372, 1377, 1383, 1405, 1417, 1422, 1426, 1483, 1496, 1504, 1510, 1520, 1696, 1770, 2922, 3002, 3019, 3019, 3032, 3037, 3060, 3067, 3069, 3080, 3110, 3122, 3155, 3176
Zero-point energy: 557.5 kJ/mol
Entropy at 298.15 K (vibrations below 60 cm^-1 counted as 60): 411.3 J/(mol K)
Rotational constants (GHz): 1.789, 1.139, 0.815

**CC[C@@H]1CCC=C[C@H]1C=O, C9H14O**

Vibrational wavenumbers, cm⁻¹: 48, 69, 83, 153, 204, 244, 267, 281, 373, 393, 416, 470, 499, 585, 690, 739, 772, 858, 891, 930, 949, 964, 992, 1007, 1016, 1064, 1079, 1104, 1130, 1140, 1153, 1206, 1225, 1253, 1279, 1283, 1310, 1342, 1367, 1379, 1395, 1402, 1413, 1419, 1430, 1483, 1495, 1498, 1509, 1516, 1699, 1777, 2897, 2976, 3019, 3023, 3027, 3037, 3039, 3064, 3068, 3092, 3112, 3120, 3150, 3173
Zero-point energy: 556.5 kJ/mol
Entropy at 298.15 K (vibrations below 60 cm^-1 counted as 60): 418.7 J/(mol K)
Rotational constants (GHz): 1.377, 1.324, 0.720